Relaxed molecules, calculated positions (Å). Atoms in no particular order

atom x y z
H1 -0.261 -3.884 -1.605
C2 1.624 -0.212 -0.962
C3 -1.616 3.961 1.670
H4 -1.905 4.155 2.696
H5 0.413 -4.078 0.007
H6 -2.472 4.077 1.010
C7 -1.090 2.563 1.561
O8 -1.037 1.753 2.441
C9 1.473 -2.676 -1.231
H10 -0.994 -2.189 -0.098
C11 -0.161 1.068 -0.017
H12 2.608 -0.289 -1.400
C13 -0.399 -1.297 -0.233
O14 -0.663 2.328 0.285
H15 -0.854 4.667 1.349
H16 1.673 1.927 -0.695
C17 1.109 1.013 -0.572
C18 0.877 -1.378 -0.794
H19 -1.910 -0.006 0.594
H20 1.258 -4.781 -1.391
C21 -0.926 -0.073 0.156
C22 0.670 -3.939 -1.042
O23 2.581 -2.710 -1.729

Bonds of each atom but hydrogen, with their lengths:
C2: H12 1.080, C17 1.385, C18 1.395
C3: H4 1.083, H6 1.087, C7 1.498, H15 1.087
C7: C3 1.498, O8 1.197, O14 1.366
O8: C7 1.197
C9: C18 1.494, C22 1.509, O23 1.215
C11: O14 1.390, C17 1.387, C21 1.385
C13: H10 1.081, C18 1.396, C21 1.388
O14: C7 1.366, C11 1.390
C17: C2 1.385, C11 1.387, H16 1.081
C18: C2 1.395, C9 1.494, C13 1.396
C21: C11 1.385, C13 1.388, H19 1.079
C22: H1 1.089, H5 1.089, C9 1.509, H20 1.085
O23: C9 1.215

Double bonds: C7=O8, C9=O23
Aromatic bonds: C2:C17, C2:C18, C11:C17, C11:C21, C13:C18, C13:C21

SMILES: CC(=O)Oc1ccc(C(C)=O)cc1

Atoms in the order of the SMILES: C3, C7, O8, O14, C11, C17, C2, C18, C9, C22, O23, C13, C21

atom x y z
H1 1.390 -2.291 1.936
C2 0.303 -0.514 2.361
H3 -1.452 2.373 -1.532
C4 -0.885 1.455 -1.564
C5 0.882 -1.456 1.472
H6 1.351 -2.210 -0.399
C7 0.246 -0.395 -0.719
H8 -0.587 0.936 3.866
H9 -0.687 1.173 -3.739
C10 -0.500 0.850 -2.730
C11 -0.169 0.256 3.167
C12 -0.461 0.748 -0.414
C13 0.855 -1.402 0.125
H14 -0.664 1.058 0.598
S15 0.378 -0.580 -2.430

Bonds of each atom but hydrogen, with their lengths:
C2: C5 1.419, C11 1.211
C4: H3 1.079, C10 1.369, C12 1.415
C5: H1 1.082, C2 1.419, C13 1.348
C7: C12 1.378, C13 1.448, S15 1.726
C10: C4 1.369, H9 1.076, S15 1.705
C11: C2 1.211, H8 1.061
C12: C4 1.415, C7 1.378, H14 1.078
C13: C5 1.348, H6 1.083, C7 1.448
S15: C7 1.726, C10 1.705

Double bond: C5=C13
Triple bond: C2#C11
Aromatic bonds: C4:C10, C4:C12, C7:C12, C7:S15, C10:S15

C5=C13 Z: C2 and C7 on the same side

SMILES: C#C/C=C\c1cccs1

Atoms in the order of the SMILES: C11, C2, C5, C13, C7, C12, C4, C10, S15

atom x y z
H1 0.800 -0.027 -0.323
C2 -0.237 -0.291 -0.522
H3 -1.393 -1.256 -2.108
C4 -0.134 2.434 -0.877
H5 1.558 -0.510 -2.533
S6 -1.259 1.219 -0.304
C7 -0.829 -2.119 2.613
H8 -0.496 -3.098 2.276
C9 0.935 2.816 -0.160
H10 -1.916 -2.103 2.567
H11 0.421 -1.286 -3.766
H12 0.780 1.589 1.308
O13 0.448 -0.162 2.047
O14 -0.690 -1.254 0.437
C15 0.577 -0.897 -2.771
C16 -0.278 -1.064 1.706
H17 1.595 3.590 -0.528
C18 -0.405 -0.881 -1.873
H19 -0.324 2.903 -1.830
O20 1.340 2.329 1.016
H21 -0.492 -1.934 3.626

Bonds of each atom but hydrogen, with their lengths:
C2: H1 1.088, S6 1.836, O14 1.433, C18 1.484
C4: S6 1.752, C9 1.343, H19 1.079
S6: C2 1.836, C4 1.752
C7: H8 1.088, H10 1.088, C16 1.496, H21 1.083
C9: C4 1.343, H17 1.082, O20 1.336
O13: C16 1.207
O14: C2 1.433, C16 1.348
C15: H5 1.081, H11 1.080, C18 1.331
C16: C7 1.496, O13 1.207, O14 1.348
C18: C2 1.484, H3 1.083, C15 1.331
O20: C9 1.336, H12 0.973

Double bonds: C4=C9, O13=C16, C15=C18

C2 [C@H]: H1, O14, S6 anticlockwise seen from C18
C4=C9 Z: S6 and O20 on the same side

SMILES: C=C[C@H](OC(C)=O)S/C=C\O

Atoms in the order of the SMILES: C15, C18, C2, O14, C16, C7, O13, S6, C4, C9, O20

atom x y z
H1 -2.681 -1.094 -1.125
H2 -0.508 0.724 1.556
H3 2.503 1.875 -1.728
Br4 3.912 2.442 0.277
H5 -1.262 -0.440 2.661
H6 -2.092 0.452 -0.487
C7 0.403 -1.119 -0.723
C8 -2.344 -0.576 -0.229
C9 0.650 0.336 -0.927
N10 1.698 0.854 -0.098
H11 0.458 -0.567 2.289
P12 -0.942 -1.483 0.522
H13 1.307 -1.619 -0.377
C14 2.514 1.615 -0.673
H15 0.075 -1.560 -1.663
C16 -0.518 -0.318 1.875
O17 -0.009 1.055 -1.640
H18 -3.164 -0.577 0.488

Bonds of each atom but hydrogen, with their lengths:
Br4: C14 1.882
C7: C9 1.490, P12 1.869, H13 1.089, H15 1.089
C8: H1 1.088, H6 1.089, P12 1.831, H18 1.089
C9: C7 1.490, N10 1.433, O17 1.208
N10: C9 1.433, C14 1.255
P12: C7 1.869, C8 1.831, C16 1.835
C14: H3 1.087, Br4 1.882, N10 1.255
C16: H2 1.090, H5 1.089, H11 1.089, P12 1.835
O17: C9 1.208

Double bonds: C9=O17, N10=C14

N10=C14 E: C9 and Br4 on opposite sides

SMILES: CP(C)CC(=O)/N=C/Br

Atoms in the order of the SMILES: C16, P12, C8, C7, C9, O17, N10, C14, Br4

atom x y z
C1 1.491 0.906 0.892
C2 -5.013 0.156 0.958
C3 -1.431 -1.125 1.061
H4 2.760 -0.291 2.072
H5 3.298 -0.258 -0.673
O6 5.710 -0.737 -3.602
S7 1.067 -0.221 -1.587
C8 0.755 -0.210 0.224
H9 -5.384 -0.646 1.592
H10 3.063 -0.624 -3.729
C11 4.967 -0.593 -2.655
H12 -5.288 1.106 1.415
H13 -0.936 1.773 -0.608
H14 -0.893 -1.985 1.439
C15 2.462 0.709 1.784
C16 2.791 -0.355 -1.628
H17 1.199 1.911 0.610
C18 -2.826 1.066 0.106
H19 -5.528 0.093 -0.002
H20 5.370 -0.497 -1.629
C21 -0.739 -0.117 0.400
H22 -3.327 -1.830 1.768
C23 -3.526 0.058 0.773
C24 -1.454 0.984 -0.080
C25 3.512 -0.531 -2.749
H26 -3.363 1.925 -0.272
H27 2.970 1.536 2.255
H28 1.101 -1.166 0.619
C29 -2.808 -1.036 1.247

Bonds of each atom but hydrogen, with their lengths:
C1: C8 1.494, C15 1.333, H17 1.084
C2: H9 1.088, H12 1.089, H19 1.091, C23 1.502
C3: H14 1.083, C21 1.390, C29 1.392
O6: C11 1.212
S7: C8 1.838, C16 1.730
C8: C1 1.494, S7 1.838, C21 1.507, H28 1.091
C11: O6 1.212, H20 1.106, C25 1.459
C15: C1 1.333, H4 1.082, H27 1.079
C16: H5 1.086, S7 1.730, C25 1.344
C18: C23 1.397, C24 1.387, H26 1.081
C21: C3 1.390, C8 1.507, C24 1.398
C23: C2 1.502, C18 1.397, C29 1.392
C24: H13 1.081, C18 1.387, C21 1.398
C25: H10 1.082, C11 1.459, C16 1.344
C29: C3 1.392, H22 1.082, C23 1.392

Double bonds: C1=C15, O6=C11, C16=C25
Aromatic bonds: C3:C21, C3:C29, C18:C23, C18:C24, C21:C24, C23:C29

C8 [C@H]: H28, S7, C21 anticlockwise seen from C1
C16=C25 E: S7 and C11 on opposite sides

SMILES: C=C[C@H](S/C=C/C=O)c1ccc(C)cc1

Atoms in the order of the SMILES: C15, C1, C8, S7, C16, C25, C11, O6, C21, C3, C29, C23, C2, C18, C24

atom x y z
C1 1.718 0.791 0.976
H2 -2.176 -3.172 0.529
H3 -2.661 -2.504 -1.836
C4 -0.889 -1.437 -0.164
C5 -1.698 -0.642 -1.211
F6 1.280 3.151 -0.606
S7 1.582 1.048 2.582
H8 -2.679 -1.561 1.079
H9 -2.026 0.312 -0.796
H10 2.744 1.055 -0.889
C11 -2.208 -2.117 0.267
H12 -3.839 -1.386 -1.126
F13 3.426 3.540 -0.741
H14 2.434 3.449 0.987
C15 -2.803 -1.714 -1.100
H16 -1.241 -0.467 -2.182
C17 -0.139 -0.683 0.894
H18 0.273 -1.337 1.663
H19 -0.770 0.061 1.383
H20 -0.230 -2.155 -0.655
C21 2.469 2.951 0.020
O22 0.948 0.004 0.243
C23 2.751 1.471 0.117
H24 3.734 1.345 0.566

Bonds of each atom but hydrogen, with their lengths:
C1: S7 1.632, O22 1.323, C23 1.506
C4: C5 1.544, C11 1.545, C17 1.500, H20 1.091
C5: C4 1.544, H9 1.091, C15 1.544, H16 1.087
F6: C21 1.359
S7: C1 1.632
C11: H2 1.088, C4 1.545, H8 1.091, C15 1.544
F13: C21 1.357
C15: H3 1.089, C5 1.544, C11 1.544, H12 1.087
C17: C4 1.500, H18 1.090, H19 1.091, O22 1.441
C21: F6 1.359, F13 1.357, H14 1.088, C23 1.510
O22: C1 1.323, C17 1.441
C23: C1 1.506, H10 1.089, C21 1.510, H24 1.088

Double bond: C1=S7

SMILES: FC(F)CC(=S)OCC1CCC1

Atoms in the order of the SMILES: F6, C21, F13, C23, C1, S7, O22, C17, C4, C5, C15, C11